Computed conformers (isolated molecules, atoms numbered as in the SMILES, hydrogens last, from a machine-learned potential, ±0.1 kcal/mol)

CP(C)c1cc(/N=C/n2cncn2)cnn1

conformer: shape | energy above the lowest (kcal/mol)
1: C1-P2-C4-C5 -135°; C5-C6-N7-C8 -46°; N7-C8-N9-C10 -1° | 0.00
2: C1-P2-C4-C5 -86°; C5-C6-N7-C8 -46°; N7-C8-N9-C10 -2° | 0.28
3: C1-P2-C4-C5 -80°; C5-C6-N7-C8 46°; N7-C8-N9-C10 1° | 0.28
4: C1-P2-C4-C5 144°; C5-C6-N7-C8 136°; N7-C8-N9-C10 -1° | 0.34
5: C1-P2-C4-C5 54°; C5-C6-N7-C8 98°; N7-C8-N9-C10 -3° | 3.73

CP(C)c1cc(/N=C\n2cncn2)cnn1

1: C1-P2-C4-C5 -127°; C5-C6-N7-C8 91°; N7-C8-N9-C10 2° | 0.00
2: C1-P2-C4-C5 171°; C5-C6-N7-C8 96°; N7-C8-N9-C10 -1° | 0.14
3: C1-P2-C4-C5 55°; C5-C6-N7-C8 -86°; N7-C8-N9-C10 -7° | 0.15
4: C1-P2-C4-C5 177°; C5-C6-N7-C8 -84°; N7-C8-N9-C10 -7° | 0.16